## Computed reaction energies (isolated molecules, 298.15 K, from a machine-learned potential, ±0.5 kcal/mol)

reaction: heat of reaction (kcal/mol) | Gibbs energy of reaction (kcal/mol)
CBP(C)CCl + hydrogen chloride, Cl -> CBP(C)C + chlorine, ClCl: 27.4 | 26.8
CP(C)BCCl + hydrogen chloride, Cl -> CBP(C)C + chlorine, ClCl: 26.1 | 25.5